Bond dissociation enthalpies of COCCC(O)(CCl)OC (calculated, isolated molecules, 298.15 K, ±0.02 eV)

bond	radicals formed	bond dissociation enthalpy (eV)
O-H	COCCC([O])(CCl)OC + [H] (hydrogen atom)	4.761
C-H	COC[CH]C(O)(CCl)OC + [H] (hydrogen atom)	4.450
C-H	[CH2]OCCC(O)(CCl)OC + [H] (hydrogen atom)	4.285
C-H	COCCC(O)([CH]Cl)OC + [H] (hydrogen atom)	4.256
C-O	COCC[C](CCl)OC + [OH] (hydroxyl radical)	4.238
C-H	[CH2]OC(O)(CCl)CCOC + [H] (hydrogen atom)	4.199
C-H	CO[CH]CC(O)(CCl)OC + [H] (hydrogen atom)	4.160
C-C	[CH2]OC + [CH2]C(O)(CCl)OC	3.852
C-C	[CH2]COC + CO[C](O)CCl	3.836
C-O	C[O] (methoxy radical) + [CH2]CC(O)(CCl)OC	3.778
C-O	[CH3] (methyl radical) + COC(O)(CCl)CC[O]	3.674
C-O	COCCC([O])(O)CCl + [CH3] (methyl radical)	3.673
C-O	COCC[C](O)CCl + C[O] (methoxy radical)	3.663
C-C	COCC[C](O)OC + [CH2]Cl	3.648
C-Cl	[CH2]C(O)(CCOC)OC + [Cl] (chlorine atom)	3.644